# Calculated bond dissociation enthalpy by substituent (isolated molecules, 298.15 K, from a machine-learned potential, ±2 kJ/mol)

| substituent | molecule | product | bond dissociation enthalpy (kJ/mol) |
| --- | --- | --- | --- |
| methylthio | CSc1ccc(C(C)C)cc1 | CSc1[c]cc(C(C)C)cc1 + [H] | 465 |
| ethyl | CCc1ccc(C(C)C)cc1 | CCc1[c]cc(C(C)C)cc1 + [H] | 470 |
| phenyl | CC(C)c1ccc(-c2ccccc2)cc1 | CC(C)c1c[c]c(-c2ccccc2)cc1 + [H] | 470 |
| amino | CC(C)c1ccc(N)cc1 | CC(C)c1c[c]c(N)cc1 + [H] | 472 |
| dimethoxyphosphoryl | COP(=O)(OC)c1ccc(C(C)C)cc1 | COP(=O)(OC)c1[c]cc(C(C)C)cc1 + [H] | 473 |
| methylperoxy | COOc1ccc(C(C)C)cc1 | COOc1[c]cc(C(C)C)cc1 + [H] | 477 |
| acetyl | CC(=O)c1ccc(C(C)C)cc1 | CC(=O)c1[c]cc(C(C)C)cc1 + [H] | 479 |
| fluoro | CC(C)c1ccc(F)cc1 | CC(C)c1c[c]c(F)cc1 + [H] | 481 |

| substituent | molecule | product | bond dissociation enthalpy (kJ/mol) |
| --- | --- | --- | --- |
| amino | CC(C)(C)c1cc2cccc(N)c2[nH]1 | CC(C)(C)C1=Cc2cccc(N)c2[N]1 + [H] | 357 |
| dimethylamino | CN(C)c1cccc2cc(C(C)(C)C)[nH]c12 | CN(C)c1cccc2c1[N]C(C(C)(C)C)=C2 + [H] | 371 |
| isopropyl | CC(C)c1cccc2cc(C(C)(C)C)[nH]c12 | CC(C)c1cccc2c1[N]C(C(C)(C)C)=C2 + [H] | 376 |
| mercapto | CC(C)(C)c1cc2cccc(S)c2[nH]1 | CC(C)(C)C1=Cc2cccc(S)c2[N]1 + [H] | 385 |
| fluoro | CC(C)(C)c1cc2cccc(F)c2[nH]1 | CC(C)(C)C1=Cc2cccc(F)c2[N]1 + [H] | 386 |
| aminomethyl | CC(C)(C)c1cc2cccc(CN)c2[nH]1 | CC(C)(C)C1=Cc2cccc(CN)c2[N]1 + [H] | 388 |
| trifluoromethyl | CC(C)(C)c1cc2cccc(C(F)(F)F)c2[nH]1 | CC(C)(C)C1=Cc2cccc(C(F)(F)F)c2[N]1 + [H] | 399 |
| methylsulfonyl | CC(C)(C)c1cc2cccc(S(C)(=O)=O)c2[nH]1 | CC(C)(C)C1=Cc2cccc(S(C)(=O)=O)c2[N]1 + [H] | 405 |

| substituent | molecule | product | bond dissociation enthalpy (kJ/mol) |
| --- | --- | --- | --- |
| ethynyl | C#COC(=O)CC(=O)O | C#COC([CH2])=O + O=[C]O | 354 |
| 2-furyl | O=C(O)CC(=O)Oc1ccco1 | O=[C]O + [CH2]C(=O)Oc1ccco1 | 356 |
| hydroxy | O=C(O)CC(=O)OO | O=[C]O + [CH2]C(=O)OO | 356 |
| mercapto | O=C(O)CC(=O)OS | O=[C]O + [CH2]C(=O)OS | 357 |
| chloro | O=C(O)CC(=O)OCl | O=[C]O + [CH2]C(=O)OCl | 358 |
| silyl | O=C(O)CC(=O)O[SiH3] | O=[C]O + [CH2]C(=O)O[SiH3] | 359 |
| carbamoyl | NC(=O)OC(=O)CC(=O)O | [CH2]C(=O)OC(N)=O + O=[C]O | 364 |
| cyclobutyl | O=C(O)CC(=O)OC1CCC1 | O=[C]O + [CH2]C(=O)OC1CCC1 | 365 |